A distorted molecule: computed positions (Å), displacements from the relaxed shape (Å), forces (eV/Å, ±0.009) and work on the way back, half of force times distance (eV); atoms in the order of the SMILES, hydrogens last

C=CC/C=C/c1ccc([N+](=O)[O-])cc1

Positions:
C1 4.536 -1.599 1.488
C2 3.739 -1.184 0.504
C3 3.119 0.182 0.440
C4 1.623 0.106 0.505
C5 0.812 0.503 -0.482
C6 -0.653 0.443 -0.475
C7 -1.294 1.199 -1.556
C8 -2.747 1.125 -1.503
C9 -3.425 0.407 -0.532
N10 -4.890 0.384 -0.563
O11 -5.466 -0.255 0.308
O12 -5.450 1.006 -1.455
C13 -2.762 -0.300 0.461
C14 -1.379 -0.280 0.481
H15 4.795 -0.946 2.311
H16 4.951 -2.596 1.494
H17 3.491 -1.861 -0.306
H18 3.495 0.780 1.272
H19 3.411 0.682 -0.486
H20 1.210 -0.312 1.417
H21 1.257 0.935 -1.373
H22 -0.813 1.689 -2.215
H23 -3.299 1.656 -2.261
H24 -3.332 -0.853 1.191
H25 -0.859 -0.843 1.243

Displacements:
C1 0.000 0.000 0.000
C2 0.000 0.000 0.000
C3 0.000 0.000 0.000
C4 0.000 0.000 0.000
C5 0.000 0.000 0.000
C6 0.000 0.000 0.000
C7 0.066 0.066 -0.090
C8 0.000 0.000 0.000
C9 0.000 0.000 0.000
N10 0.000 0.000 0.000
O11 0.000 0.000 0.000
O12 0.000 0.000 0.000
C13 0.000 0.000 0.000
C14 0.000 0.000 0.000
H15 0.000 0.000 0.000
H16 0.000 0.000 0.000
H17 0.000 0.000 0.000
H18 0.000 0.000 0.000
H19 0.000 0.000 0.000
H20 0.000 0.000 0.000
H21 0.000 0.000 0.000
H22 0.000 0.000 0.000
H23 0.000 0.000 0.000
H24 0.000 0.000 0.000
H25 0.000 0.000 0.000

Forces:
C1 -0.017 0.004 -0.017
C2 0.024 0.008 0.032
C3 -0.006 -0.019 -0.008
C4 0.076 0.017 -0.013
C5 0.042 -0.144 0.218
C6 0.178 1.390 -1.952
C7 -5.870 -5.730 7.731
C8 2.140 0.775 -1.003
C9 0.435 0.071 -0.110
N10 -0.040 0.076 -0.078
O11 0.050 0.011 -0.020
O12 0.004 -0.037 0.046
C13 0.002 -0.015 0.033
C14 -0.173 0.258 -0.351
H15 0.003 0.006 0.004
H16 0.000 -0.007 -0.001
H17 -0.005 -0.004 -0.012
H18 0.015 0.010 0.012
H19 -0.005 -0.003 0.007
H20 -0.002 -0.007 -0.003
H21 0.020 -0.006 0.009
H22 3.307 3.364 -4.533
H23 -0.228 -0.035 0.044
H24 0.002 -0.011 0.008
H25 0.048 0.029 -0.041

Work:
C1 0.000
C2 0.000
C3 0.000
C4 0.000
C5 0.000
C6 0.000
C7 0.731
C8 0.000
C9 0.000
N10 0.000
O11 0.000
O12 0.000
C13 0.000
C14 0.000
H15 0.000
H16 0.000
H17 0.000
H18 0.000
H19 0.000
H20 0.000
H21 0.000
H22 0.000
H23 0.000
H24 0.000
H25 0.000

Sum of the work: 0.731 eV. Energy above the relaxed shape: 0.683 eV